# Conformers, computed (isolated molecules, atoms numbered as in the SMILES, hydrogens last, ±0.1 kcal/mol)

## CO[C@@H](NC(=O)[C@]1(OC)C[C@@H](C(F)(F)F)CS1)c1nnon1

{"conformer": "1", "shape": "C1-O2-C3-N4 69°; O2-C3-N4-C5 -104°; C3-N4-C5-O6 0°; N4-C5-C7-O8 -31°; C5-C7-O8-C9 177°", "relative_energy_kcal_per_mol": 0.00}
{"conformer": "2", "shape": "C1-O2-C3-N4 160°; O2-C3-N4-C5 -87°; C3-N4-C5-O6 -7°; N4-C5-C7-O8 -30°; C5-C7-O8-C9 178°", "relative_energy_kcal_per_mol": 0.98}
{"conformer": "3", "shape": "C1-O2-C3-N4 160°; O2-C3-N4-C5 -86°; C3-N4-C5-O6 -9°; N4-C5-C7-O8 -38°; C5-C7-O8-C9 -67°", "relative_energy_kcal_per_mol": 2.53}
{"conformer": "4", "shape": "C1-O2-C3-N4 70°; O2-C3-N4-C5 -105°; C3-N4-C5-O6 0°; N4-C5-C7-O8 16°; C5-C7-O8-C9 77°", "relative_energy_kcal_per_mol": 2.60}

## CO[C@@H](NC(=O)[C@]1(OC)C[C@H](C(F)(F)F)CS1)c1nnon1

{"conformer": "1", "shape": "C1-O2-C3-N4 72°; O2-C3-N4-C5 -106°; C3-N4-C5-O6 2°; N4-C5-C7-O8 22°; C5-C7-O8-C9 75°", "relative_energy_kcal_per_mol": 0.00}
{"conformer": "2", "shape": "C1-O2-C3-N4 133°; O2-C3-N4-C5 -79°; C3-N4-C5-O6 -6°; N4-C5-C7-O8 -26°; C5-C7-O8-C9 -178°", "relative_energy_kcal_per_mol": 0.49}
{"conformer": "3", "shape": "C1-O2-C3-N4 160°; O2-C3-N4-C5 -84°; C3-N4-C5-O6 -11°; N4-C5-C7-O8 -40°; C5-C7-O8-C9 -65°", "relative_energy_kcal_per_mol": 1.03}
{"conformer": "4", "shape": "C1-O2-C3-N4 131°; O2-C3-N4-C5 -78°; C3-N4-C5-O6 -8°; N4-C5-C7-O8 17°; C5-C7-O8-C9 76°", "relative_energy_kcal_per_mol": 1.38}
{"conformer": "5", "shape": "C1-O2-C3-N4 163°; O2-C3-N4-C5 -169°; C3-N4-C5-O6 5°; N4-C5-C7-O8 28°; C5-C7-O8-C9 73°", "relative_energy_kcal_per_mol": 2.86}

## O/N=C/[C@@H]1NCCS1

{"conformer": "1", "shape": "H9-O1-N2-C3 180°; N2-C3-C4-N5 -128°", "relative_energy_kcal_per_mol": 0.00}
{"conformer": "2", "shape": "H9-O1-N2-C3 -180°; N2-C3-C4-N5 -131°", "relative_energy_kcal_per_mol": 0.16}
{"conformer": "3", "shape": "H9-O1-N2-C3 179°; N2-C3-C4-N5 8°", "relative_energy_kcal_per_mol": 0.20}
{"conformer": "4", "shape": "H9-O1-N2-C3 179°; N2-C3-C4-N5 -127°", "relative_energy_kcal_per_mol": 1.33}
{"conformer": "5", "shape": "H9-O1-N2-C3 179°; N2-C3-C4-N5 -1°", "relative_energy_kcal_per_mol": 1.91}

## C=Cc1ccc2nc(OC)[nH]c2c1

{"conformer": "1", "shape": "C1-C2-C3-C4 -177°; N7-C8-O9-C10 1°", "relative_energy_kcal_per_mol": 0.00}
{"conformer": "2", "shape": "C1-C2-C3-C4 3°; N7-C8-O9-C10 -1°", "relative_energy_kcal_per_mol": 0.01}
{"conformer": "3", "shape": "C1-C2-C3-C4 1°; N7-C8-O9-C10 -178°", "relative_energy_kcal_per_mol": 6.47}
{"conformer": "4", "shape": "C1-C2-C3-C4 173°; N7-C8-O9-C10 177°", "relative_energy_kcal_per_mol": 6.51}

## Cc1ccc(CC(=N)[Si](C)(C)C)cc1

{"conformer": "1", "shape": "C4-C5-C6-C7 60°; C5-C6-C7-N8 -119°; C6-C7-Si9-C10 42°", "relative_energy_kcal_per_mol": 0.00}
{"conformer": "2", "shape": "C4-C5-C6-C7 59°; C5-C6-C7-N8 -118°; C6-C7-Si9-C10 158°", "relative_energy_kcal_per_mol": 0.01}
{"conformer": "3", "shape": "C4-C5-C6-C7 -49°; C5-C6-C7-N8 116°; C6-C7-Si9-C10 -21°", "relative_energy_kcal_per_mol": 0.26}
{"conformer": "4", "shape": "C4-C5-C6-C7 48°; C5-C6-C7-N8 -116°; C6-C7-Si9-C10 141°", "relative_energy_kcal_per_mol": 0.27}
{"conformer": "5", "shape": "C4-C5-C6-C7 -85°; C5-C6-C7-N8 -3°; C6-C7-Si9-C10 -122°", "relative_energy_kcal_per_mol": 0.53}

## O=C/C=N/OC(=O)Cc1ccc(Cl)cc1

{"conformer": "1", "shape": "O1-C2-C3-N4 180°; C3-N4-O5-C6 180°; N4-O5-C6-O7 -3°; O5-C6-C8-C9 -84°; C6-C8-C9-C10 110°", "relative_energy_kcal_per_mol": 0.00}
{"conformer": "2", "shape": "O1-C2-C3-N4 -180°; C3-N4-O5-C6 -180°; N4-O5-C6-O7 4°; O5-C6-C8-C9 85°; C6-C8-C9-C10 71°", "relative_energy_kcal_per_mol": 0.01}
{"conformer": "3", "shape": "O1-C2-C3-N4 -180°; C3-N4-O5-C6 179°; N4-O5-C6-O7 1°; O5-C6-C8-C9 88°; C6-C8-C9-C10 65°", "relative_energy_kcal_per_mol": 0.02}
{"conformer": "4", "shape": "O1-C2-C3-N4 179°; C3-N4-O5-C6 175°; N4-O5-C6-O7 1°; O5-C6-C8-C9 78°; C6-C8-C9-C10 71°", "relative_energy_kcal_per_mol": 0.05}
{"conformer": "5", "shape": "O1-C2-C3-N4 179°; C3-N4-O5-C6 -177°; N4-O5-C6-O7 -179°; O5-C6-C8-C9 77°; C6-C8-C9-C10 57°", "relative_energy_kcal_per_mol": 0.38}